Geometry (calculated, gas phase, Å, at the energy minimum)

**Cc1ccc(C/C=C/[Si](C)(C)C)cc1, C13H20Si**

34
Cc1ccc(C/C=C/[Si](C)(C)C)cc1 C13H20Si
H -0.45 2.73 -1.11
H -0.38 -3.62 -2.52
C 1.37 3.06 1.75
C 0.38 3.28 0.79
H -3.79 -2.81 -0.03
C 1.40 3.84 3.03
H -1.78 -2.67 -3.03
C 0.33 2.54 -0.38
H -0.69 -3.08 1.71
H -1.36 -4.46 0.85
H -2.01 -4.20 -2.19
H 3.11 1.89 2.20
H 0.82 1.32 -2.71
H -3.16 -1.40 0.82
H 0.76 3.38 3.78
H -0.37 4.05 0.97
C 2.32 2.07 1.48
C -1.39 -3.30 -2.23
C 1.28 1.55 -0.64
C 2.27 1.33 0.31
H -0.24 -0.28 0.22
H 0.27 -1.11 -2.67
Si -1.40 -2.43 -0.58
H -3.57 -1.28 -0.89
H 1.04 4.86 2.87
C 0.33 -0.51 -1.76
H 2.41 3.90 3.43
C 1.20 0.71 -1.88
H 2.20 0.40 -2.18
C -3.14 -1.94 -0.13
C -0.73 -3.58 0.74
H 0.28 -3.91 0.49
H 3.02 0.57 0.13
C -0.34 -0.91 -0.67

Rotational constants (GHz): 1.086, 0.263, 0.247

**C#Cc1cccc2ccc(NS(=O)(=O)[C@H]3CCCO3)c(CCO)c12, C18H19NO4S**

43
C#Cc1cccc2ccc(NS(=O)(=O)[C@H]3CCCO3)c(CCO)c12 C18H19NO4S
C 2.81 0.46 1.61
H -2.51 1.44 1.35
C -1.02 -0.66 -4.07
H -4.02 -0.42 -2.62
H -2.68 0.73 -4.28
C -3.09 -0.89 -2.93
C 1.44 0.48 2.01
C -0.82 -0.65 -2.55
C -0.14 1.29 3.84
H 2.65 -1.94 -0.80
O 1.23 -2.23 -2.60
S -0.07 -2.19 -2.01
C 1.13 1.28 3.16
H -1.29 -0.28 2.47
H -2.95 -0.81 -5.10
C -2.51 -0.34 -4.22
H -0.79 -1.64 -4.48
H -1.83 0.95 -0.82
H 4.79 1.22 1.90
C -1.46 1.32 1.05
N 0.09 -2.07 -0.38
H 4.27 -0.43 0.30
H -0.77 -2.30 0.08
C 2.33 -1.24 -0.05
O -1.02 -3.24 -2.21
C 3.77 1.26 2.25
H -0.19 0.15 -2.17
C 3.22 -0.41 0.57
O -1.30 1.58 -0.32
O -2.10 -0.54 -1.94
H -0.88 2.08 1.58
H 1.83 2.64 4.63
H -1.57 -0.78 0.82
H -2.02 1.43 5.09
C 2.11 2.05 3.76
C 0.96 -1.16 0.28
H -0.38 0.08 -4.55
H 4.16 2.69 3.79
C -1.00 -0.09 1.44
C 0.48 -0.29 1.25
C 3.43 2.07 3.30
C -1.13 1.38 4.52
H -3.20 -1.97 -2.96

Rotational constants (GHz): 0.435, 0.152, 0.128